Bond dissociation enthalpy by substituent (computed, isolated molecules, 298.15 K, machine-learned potential, ±2 kJ/mol)

substituent: molecule, product, bond dissociation enthalpy (kJ/mol)
methylthio: CSCCCCCSC, CS[CH]CCCCSC + [H], 385.6
bromo: CSCCCCCBr, CS[CH]CCCCBr + [H], 387.0
ethyl: CCCCCCCSC, CCCCCC[CH]SC + [H], 387.3
formyl: CSCCCCCC=O, CS[CH]CCCCC=O + [H], 388.9
hydroxymethyl: CSCCCCCCO, CS[CH]CCCCCO + [H], 391.8

vinyl: C=CC(CC(=O)OC)OC(C)=O, C=C[C](CC(=O)OC)OC(C)=O + [H], 360.1
4-fluorophenyl: COC(=O)CC(OC(C)=O)c1ccc(F)cc1, COC(=O)C[C](OC(C)=O)c1ccc(F)cc1 + [H], 375.6
carboxy: COC(=O)CC(OC(C)=O)C(=O)O, COC(=O)C[C](OC(C)=O)C(=O)O + [H], 383.6
H: COC(=O)CCOC(C)=O, COC(=O)C[CH]OC(C)=O + [H], 413.7
2-oxopropyl: COC(=O)CC(CC(C)=O)OC(C)=O, COC(=O)C[C](CC(C)=O)OC(C)=O + [H], 420.8

dimethylamino: CN(C)CNS(=O)(=O)CC(F)(F)F, [CH2]N(C)C + [NH]S(=O)(=O)CC(F)(F)F, 364.1
acetamido: CC(=O)NCNS(=O)(=O)CC(F)(F)F, [CH2]NC(C)=O + [NH]S(=O)(=O)CC(F)(F)F, 368.7
trifluoromethyl: O=S(=O)(CC(F)(F)F)NCC(F)(F)F, [NH]S(=O)(=O)CC(F)(F)F + [CH2]C(F)(F)F, 379.9
bromo: O=S(=O)(CC(F)(F)F)NCBr, [NH]S(=O)(=O)CC(F)(F)F + [CH2]Br, 381.6
methoxy: COCNS(=O)(=O)CC(F)(F)F, [CH2]OC + [NH]S(=O)(=O)CC(F)(F)F, 385.8